**Bond strengths, computed (isolated molecules, 298.15 K, ±2 kJ/mol)**

CC(=O)OCN=CCS:

{"bond": "C-H", "radicals_formed": "CC(=O)OCN=[C]CS + [H]", "bond_dissociation_enthalpy_kj_per_mol": 417}
{"bond": "C-H", "radicals_formed": "[CH2]C(=O)OCN=CCS + [H]", "bond_dissociation_enthalpy_kj_per_mol": 412}
{"bond": "C-O", "radicals_formed": "C[C]=O + [O]CN=CCS", "bond_dissociation_enthalpy_kj_per_mol": 409}
{"bond": "C-C", "radicals_formed": "[CH3] + O=[C]OCN=CCS", "bond_dissociation_enthalpy_kj_per_mol": 394}
{"bond": "S-H", "radicals_formed": "CC(=O)OCN=CC[S] + [H]", "bond_dissociation_enthalpy_kj_per_mol": 367}
{"bond": "C-H", "radicals_formed": "CC(=O)OCN=C[CH]S + [H]", "bond_dissociation_enthalpy_kj_per_mol": 360}
{"bond": "C-C", "radicals_formed": "[CH]=NCOC(C)=O + [CH2]S", "bond_dissociation_enthalpy_kj_per_mol": 358}
{"bond": "C-H", "radicals_formed": "CC(=O)O[CH]N=CCS + [H]", "bond_dissociation_enthalpy_kj_per_mol": 351}
{"bond": "C-O", "radicals_formed": "CC([O])=O + [CH2]N=CCS", "bond_dissociation_enthalpy_kj_per_mol": 326}
{"bond": "C-N", "radicals_formed": "[CH2]OC(C)=O + [N]=CCS", "bond_dissociation_enthalpy_kj_per_mol": 322}
{"bond": "C-S", "radicals_formed": "[CH2]C=NCOC(C)=O + [SH]", "bond_dissociation_enthalpy_kj_per_mol": 269}

CC(C)(C)CC=NCF:

{"bond": "C-F", "radicals_formed": "[CH2]N=CCC(C)(C)C + [F]", "bond_dissociation_enthalpy_kj_per_mol": 438}
{"bond": "C-H", "radicals_formed": "[CH2]C(C)(C)CC=NCF + [H]", "bond_dissociation_enthalpy_kj_per_mol": 430}
{"bond": "C-H", "radicals_formed": "CC(C)(C)C[C]=NCF + [H]", "bond_dissociation_enthalpy_kj_per_mol": 413}
{"bond": "C-C", "radicals_formed": "[CH2]C(C)(C)C + [CH]=NCF", "bond_dissociation_enthalpy_kj_per_mol": 390}
{"bond": "C-H", "radicals_formed": "CC(C)(C)[CH]C=NCF + [H]", "bond_dissociation_enthalpy_kj_per_mol": 374}
{"bond": "C-C", "radicals_formed": "[CH3] + C[C](C)CC=NCF", "bond_dissociation_enthalpy_kj_per_mol": 365}
{"bond": "C-H", "radicals_formed": "CC(C)(C)CC=N[CH]F + [H]", "bond_dissociation_enthalpy_kj_per_mol": 357}
{"bond": "C-N", "radicals_formed": "CC(C)(C)CC=[N] + [CH2]F", "bond_dissociation_enthalpy_kj_per_mol": 337}
{"bond": "C-C", "radicals_formed": "C[C](C)C + [CH2]C=NCF", "bond_dissociation_enthalpy_kj_per_mol": 317}

CC(C)(C)CC=NCN:

{"bond": "C-H", "radicals_formed": "[CH2]C(C)(C)CC=NCN + [H]", "bond_dissociation_enthalpy_kj_per_mol": 427}
{"bond": "N-H", "radicals_formed": "CC(C)(C)CC=NC[NH] + [H]", "bond_dissociation_enthalpy_kj_per_mol": 423}
{"bond": "C-H", "radicals_formed": "CC(C)(C)C[C]=NCN + [H]", "bond_dissociation_enthalpy_kj_per_mol": 402}
{"bond": "C-C", "radicals_formed": "[CH2]C(C)(C)C + [CH]=NCN", "bond_dissociation_enthalpy_kj_per_mol": 377}
{"bond": "C-H", "radicals_formed": "CC(C)(C)[CH]C=NCN + [H]", "bond_dissociation_enthalpy_kj_per_mol": 371}
{"bond": "C-C", "radicals_formed": "[CH3] + C[C](C)CC=NCN", "bond_dissociation_enthalpy_kj_per_mol": 365}
{"bond": "C-H", "radicals_formed": "CC(C)(C)CC=N[CH]N + [H]", "bond_dissociation_enthalpy_kj_per_mol": 333}
{"bond": "C-N", "radicals_formed": "[CH2]N=CCC(C)(C)C + [NH2]", "bond_dissociation_enthalpy_kj_per_mol": 321}
{"bond": "C-C", "radicals_formed": "C[C](C)C + [CH2]C=NCN", "bond_dissociation_enthalpy_kj_per_mol": 316}
{"bond": "C-N", "radicals_formed": "CC(C)(C)CC=[N] + [CH2]N", "bond_dissociation_enthalpy_kj_per_mol": 294}

CC(C)(C)CC=NCO:

{"bond": "O-H", "radicals_formed": "CC(C)(C)CC=NC[O] + [H]", "bond_dissociation_enthalpy_kj_per_mol": 436}
{"bond": "C-H", "radicals_formed": "[CH2]C(C)(C)CC=NCO + [H]", "bond_dissociation_enthalpy_kj_per_mol": 429}
{"bond": "C-H", "radicals_formed": "CC(C)(C)C[C]=NCO + [H]", "bond_dissociation_enthalpy_kj_per_mol": 404}
{"bond": "C-C", "radicals_formed": "[CH2]C(C)(C)C + [CH]=NCO", "bond_dissociation_enthalpy_kj_per_mol": 381}
{"bond": "C-H", "radicals_formed": "CC(C)(C)[CH]C=NCO + [H]", "bond_dissociation_enthalpy_kj_per_mol": 373}
{"bond": "C-C", "radicals_formed": "[CH3] + C[C](C)CC=NCO", "bond_dissociation_enthalpy_kj_per_mol": 365}
{"bond": "C-O", "radicals_formed": "[CH2]N=CCC(C)(C)C + [OH]", "bond_dissociation_enthalpy_kj_per_mol": 356}
{"bond": "C-H", "radicals_formed": "CC(C)(C)CC=N[CH]O + [H]", "bond_dissociation_enthalpy_kj_per_mol": 328}
{"bond": "C-C", "radicals_formed": "C[C](C)C + [CH2]C=NCO", "bond_dissociation_enthalpy_kj_per_mol": 316}
{"bond": "C-N", "radicals_formed": "CC(C)(C)CC=[N] + [CH2]O", "bond_dissociation_enthalpy_kj_per_mol": 311}

CC(C)(C)CC=NCS:

{"bond": "C-H", "radicals_formed": "[CH2]C(C)(C)CC=NCS + [H]", "bond_dissociation_enthalpy_kj_per_mol": 427}
{"bond": "C-H", "radicals_formed": "CC(C)(C)C[C]=NCS + [H]", "bond_dissociation_enthalpy_kj_per_mol": 405}
{"bond": "C-C", "radicals_formed": "[CH2]C(C)(C)C + [CH]=NCS", "bond_dissociation_enthalpy_kj_per_mol": 384}
{"bond": "C-H", "radicals_formed": "CC(C)(C)[CH]C=NCS + [H]", "bond_dissociation_enthalpy_kj_per_mol": 372}
{"bond": "S-H", "radicals_formed": "CC(C)(C)CC=NC[S] + [H]", "bond_dissociation_enthalpy_kj_per_mol": 366}
{"bond": "C-C", "radicals_formed": "[CH3] + C[C](C)CC=NCS", "bond_dissociation_enthalpy_kj_per_mol": 365}
{"bond": "C-H", "radicals_formed": "CC(C)(C)CC=N[CH]S + [H]", "bond_dissociation_enthalpy_kj_per_mol": 345}
{"bond": "C-C", "radicals_formed": "C[C](C)C + [CH2]C=NCS", "bond_dissociation_enthalpy_kj_per_mol": 316}
{"bond": "C-N", "radicals_formed": "CC(C)(C)CC=[N] + [CH2]S", "bond_dissociation_enthalpy_kj_per_mol": 286}
{"bond": "C-S", "radicals_formed": "[CH2]N=CCC(C)(C)C + [SH]", "bond_dissociation_enthalpy_kj_per_mol": 263}

CC(C)CC=NCBr:

{"bond": "C-H", "radicals_formed": "[CH2]C(C)CC=NCBr + [H]", "bond_dissociation_enthalpy_kj_per_mol": 426}
{"bond": "C-H", "radicals_formed": "CC(C)C[C]=NCBr + [H]", "bond_dissociation_enthalpy_kj_per_mol": 408}
{"bond": "C-H", "radicals_formed": "C[C](C)CC=NCBr + [H]", "bond_dissociation_enthalpy_kj_per_mol": 406}
{"bond": "C-C", "radicals_formed": "[CH2]C(C)C + [CH]=NCBr", "bond_dissociation_enthalpy_kj_per_mol": 388}
{"bond": "C-C", "radicals_formed": "[CH3] + C[CH]CC=NCBr", "bond_dissociation_enthalpy_kj_per_mol": 370}
{"bond": "C-H", "radicals_formed": "CC(C)CC=N[CH]Br + [H]", "bond_dissociation_enthalpy_kj_per_mol": 365}
{"bond": "C-H", "radicals_formed": "CC(C)[CH]C=NCBr + [H]", "bond_dissociation_enthalpy_kj_per_mol": 365}
{"bond": "C-C", "radicals_formed": "C[CH]C + [CH2]C=NCBr", "bond_dissociation_enthalpy_kj_per_mol": 322}
{"bond": "C-N", "radicals_formed": "CC(C)CC=[N] + [CH2]Br", "bond_dissociation_enthalpy_kj_per_mol": 309}
{"bond": "C-Br", "radicals_formed": "[CH2]N=CCC(C)C + [Br]", "bond_dissociation_enthalpy_kj_per_mol": 247}

CC(C)CC=NCCN:

{"bond": "C-H", "radicals_formed": "[CH2]C(C)CC=NCCN + [H]", "bond_dissociation_enthalpy_kj_per_mol": 426}
{"bond": "N-H", "radicals_formed": "CC(C)CC=NCC[NH] + [H]", "bond_dissociation_enthalpy_kj_per_mol": 420}
{"bond": "C-H", "radicals_formed": "CC(C)C[C]=NCCN + [H]", "bond_dissociation_enthalpy_kj_per_mol": 405}
{"bond": "C-H", "radicals_formed": "C[C](C)CC=NCCN + [H]", "bond_dissociation_enthalpy_kj_per_mol": 403}
{"bond": "C-H", "radicals_formed": "CC(C)CC=NC[CH]N + [H]", "bond_dissociation_enthalpy_kj_per_mol": 384}
{"bond": "C-C", "radicals_formed": "[CH2]C(C)C + [CH]=NCCN", "bond_dissociation_enthalpy_kj_per_mol": 378}
{"bond": "C-C", "radicals_formed": "[CH3] + C[CH]CC=NCCN", "bond_dissociation_enthalpy_kj_per_mol": 370}
{"bond": "C-H", "radicals_formed": "CC(C)[CH]C=NCCN + [H]", "bond_dissociation_enthalpy_kj_per_mol": 368}
{"bond": "C-H", "radicals_formed": "CC(C)CC=N[CH]CN + [H]", "bond_dissociation_enthalpy_kj_per_mol": 365}
{"bond": "C-N", "radicals_formed": "[CH2]CN=CCC(C)C + [NH2]", "bond_dissociation_enthalpy_kj_per_mol": 364}
{"bond": "C-C", "radicals_formed": "C[CH]C + [CH2]C=NCCN", "bond_dissociation_enthalpy_kj_per_mol": 321}
{"bond": "C-N", "radicals_formed": "CC(C)CC=[N] + [CH2]CN", "bond_dissociation_enthalpy_kj_per_mol": 318}
{"bond": "C-C", "radicals_formed": "[CH2]N=CCC(C)C + [CH2]N", "bond_dissociation_enthalpy_kj_per_mol": 303}

CC(C)CC=NCCl:

{"bond": "C-H", "radicals_formed": "[CH2]C(C)CC=NCCl + [H]", "bond_dissociation_enthalpy_kj_per_mol": 426}
{"bond": "C-H", "radicals_formed": "CC(C)C[C]=NCCl + [H]", "bond_dissociation_enthalpy_kj_per_mol": 407}
{"bond": "C-H", "radicals_formed": "C[C](C)CC=NCCl + [H]", "bond_dissociation_enthalpy_kj_per_mol": 406}
{"bond": "C-C", "radicals_formed": "[CH2]C(C)C + [CH]=NCCl", "bond_dissociation_enthalpy_kj_per_mol": 386}
{"bond": "C-C", "radicals_formed": "[CH3] + C[CH]CC=NCCl", "bond_dissociation_enthalpy_kj_per_mol": 371}
{"bond": "C-H", "radicals_formed": "CC(C)[CH]C=NCCl + [H]", "bond_dissociation_enthalpy_kj_per_mol": 367}
{"bond": "C-H", "radicals_formed": "CC(C)CC=N[CH]Cl + [H]", "bond_dissociation_enthalpy_kj_per_mol": 358}
{"bond": "C-C", "radicals_formed": "C[CH]C + [CH2]C=NCCl", "bond_dissociation_enthalpy_kj_per_mol": 312}
{"bond": "C-N", "radicals_formed": "CC(C)CC=[N] + [CH2]Cl", "bond_dissociation_enthalpy_kj_per_mol": 304}
{"bond": "C-Cl", "radicals_formed": "[CH2]N=CCC(C)C + [Cl]", "bond_dissociation_enthalpy_kj_per_mol": 304}